# Conformers (calculated, gas phase, atoms numbered as in the SMILES, hydrogens last, from a machine-learned potential, ±0.4 kJ/mol)

## O=C(O)CC#CC1CC1

conformer: shape, relative energy (kJ/mol)
1: O1-C2-O3-H10 0°; O1-C2-C4-C5 -1°, 0.00
2: O1-C2-O3-H10 0°; O1-C2-C4-C5 1°, 1.32
3: O1-C2-O3-H10 -1°; O1-C2-C4-C5 124°, 1.79
4: O1-C2-O3-H10 -1°; O1-C2-C4-C5 115°, 2.17
5: O1-C2-O3-H10 0°; O1-C2-C4-C5 -57°, 3.77

17
O=C(O)CC#CC1CC1 conformer 1, 0.00 kJ/mol
O -0.34 1.15 2.47
C 0.70 1.68 2.17
O 1.33 2.57 2.97
C 1.49 1.47 0.90
C 0.90 0.50 -0.01
C 0.41 -0.30 -0.76
C -0.20 -1.26 -1.64
C -1.20 -2.24 -1.08
C -1.66 -1.13 -1.97
H 0.78 2.66 3.75
H 2.50 1.17 1.19
H 1.60 2.45 0.42
H 0.44 -1.63 -2.43
H -1.41 -2.16 -0.02
H -1.18 -3.24 -1.47
H -2.19 -0.31 -1.51
H -1.97 -1.38 -2.97

17
O=C(O)CC#CC1CC1 conformer 2, 1.32 kJ/mol
O 0.37 -0.41 3.17
C 0.96 0.59 2.86
O 1.56 1.40 3.75
C 1.16 1.13 1.46
C 0.53 0.32 0.43
C 0.01 -0.35 -0.43
C -0.61 -1.16 -1.44
C -0.58 -0.69 -2.88
C -1.87 -0.66 -2.12
H 1.40 1.01 4.62
H 2.24 1.21 1.30
H 0.78 2.15 1.45
H -0.55 -2.23 -1.28
H -0.45 -1.45 -3.64
H -0.08 0.24 -3.07
H -2.62 -1.39 -2.36
H -2.24 0.30 -1.80

17
O=C(O)CC#CC1CC1 conformer 3, 1.79 kJ/mol
O 3.97 -0.49 0.43
C 2.97 -0.36 -0.22
O 2.69 0.75 -0.92
C 1.90 -1.42 -0.39
C 0.58 -0.95 0.01
C -0.51 -0.56 0.36
C -1.80 -0.07 0.75
C -2.10 1.40 0.61
C -2.75 0.43 -0.32
H 3.42 1.36 -0.77
H 2.20 -2.28 0.21
H 1.89 -1.72 -1.44
H -2.25 -0.57 1.60
H -1.30 2.02 0.21
H -2.70 1.86 1.38
H -2.40 0.38 -1.33
H -3.80 0.22 -0.18

17
O=C(O)CC#CC1CC1 conformer 4, 2.17 kJ/mol
O 1.98 0.46 -3.34
C 2.13 0.59 -2.16
O 3.11 -0.03 -1.47
C 1.28 1.46 -1.26
C 0.54 0.68 -0.28
C -0.08 0.02 0.52
C -0.84 -0.75 1.47
C -2.15 -1.36 1.04
C -2.15 -0.20 1.98
H 3.59 -0.57 -2.10
H 1.94 2.17 -0.75
H 0.60 2.02 -1.90
H -0.25 -1.32 2.18
H -2.39 -2.34 1.43
H -2.46 -1.19 0.02
H -2.39 -0.38 3.02
H -2.45 0.76 1.60

## O=C(O)CC#CC1CCC1

1: O1-C2-O3-H11 0°; O1-C2-C4-C5 0°, 0.00
2: O1-C2-O3-H11 0°; O1-C2-C4-C5 -1°, 1.03
3: O1-C2-O3-H11 1°; O1-C2-C4-C5 -119°, 1.97
4: O1-C2-O3-H11 -2°; O1-C2-C4-C5 115°, 2.02
5: O1-C2-O3-H11 -1°; O1-C2-C4-C5 119°, 2.29

## O=C(O)CC#CCB(O)O

1: O1-C2-O3-H11 0°; O1-C2-C4-C5 162°; C6-C7-B8-O9 2°; C7-B8-O9-H16 -1°; C7-B8-O10-H17 -180°, 0.00
2: O1-C2-O3-H11 1°; O1-C2-C4-C5 -88°; C6-C7-B8-O9 0°; C7-B8-O9-H16 0°; C7-B8-O10-H17 -180°, 7.40
3: O1-C2-O3-H11 1°; O1-C2-C4-C5 -122°; C6-C7-B8-O9 -177°; C7-B8-O9-H16 -180°; C7-B8-O10-H17 -1°, 8.61

17
O=C(O)CC#CCB(O)O conformer 1, 0.00 kJ/mol
O 1.29 0.82 -3.58
C 0.91 0.39 -2.53
O -0.36 0.52 -2.10
C 1.79 -0.39 -1.58
C 1.28 -0.47 -0.22
C 0.78 -0.50 0.88
C 0.01 -0.46 2.12
B -1.45 0.10 1.85
O -1.89 0.46 0.62
O -2.28 0.23 2.92
H -0.83 1.01 -2.79
H 1.90 -1.39 -2.01
H 2.78 0.07 -1.61
H 0.51 0.16 2.87
H -0.07 -1.46 2.56
H -1.23 0.34 -0.07
H -3.14 0.57 2.67

17
O=C(O)CC#CCB(O)O conformer 2, 7.40 kJ/mol
O -1.69 2.36 1.37
C -2.16 1.70 0.49
O -2.60 2.21 -0.67
C -2.29 0.19 0.52
C -1.07 -0.43 0.00
C -0.07 -0.93 -0.44
C 1.21 -1.47 -0.89
B 2.44 -0.87 -0.09
O 2.30 0.05 0.89
O 3.68 -1.32 -0.43
H -2.45 3.17 -0.62
H -2.45 -0.10 1.55
H -3.15 -0.11 -0.08
H 1.35 -1.28 -1.96
H 1.21 -2.56 -0.79
H 1.38 0.29 1.04
H 4.36 -0.90 0.11

17
O=C(O)CC#CCB(O)O conformer 3, 8.61 kJ/mol
O 3.60 -1.59 -1.38
C 2.83 -1.35 -0.49
O 3.18 -0.74 0.65
C 1.36 -1.71 -0.51
C 0.50 -0.54 -0.35
C -0.17 0.46 -0.26
C -1.05 1.61 -0.10
B -2.48 1.22 0.46
O -3.40 2.20 0.59
O -2.80 -0.06 0.81
H 4.13 -0.55 0.57
H 1.16 -2.22 -1.45
H 1.19 -2.42 0.31
H -0.59 2.34 0.58
H -1.17 2.13 -1.05
H -4.23 1.87 0.94
H -2.06 -0.66 0.67

## O=C(O)CC#CC[C@H]1CO1

1: O1-C2-O3-H11 -179°; O1-C2-C4-C5 174°; C6-C7-C8-C9 -37°; hydrogen bond O3-H···O10 2.14 Å, 0.00
2: O1-C2-O3-H11 0°; O1-C2-C4-C5 1°; C6-C7-C8-C9 93°, 2.33
3: O1-C2-O3-H11 0°; O1-C2-C4-C5 2°; C6-C7-C8-C9 95°, 2.37
4: O1-C2-O3-H11 0°; O1-C2-C4-C5 0°; C6-C7-C8-C9 94°, 3.05
5: O1-C2-O3-H11 0°; O1-C2-C4-C5 -1°; C6-C7-C8-C9 95°, 3.41

18
O=C(O)CC#CC[C@H]1CO1 conformer 1, 0.00 kJ/mol
O -3.49 -0.53 1.69
C -2.37 -0.50 1.27
O -1.50 0.44 1.64
C -1.89 -1.57 0.28
C -0.55 -1.33 -0.25
C 0.56 -1.00 -0.57
C 1.88 -0.45 -0.84
C 1.95 1.01 -0.44
C 0.82 1.92 -0.61
O 1.15 1.39 0.68
H -0.63 0.34 1.21
H -1.93 -2.53 0.81
H -2.63 -1.62 -0.51
H 2.14 -0.53 -1.90
H 2.63 -1.01 -0.28
H 2.95 1.43 -0.43
H -0.10 1.55 -1.03
H 1.01 2.98 -0.72

18
O=C(O)CC#CC[C@H]1CO1 conformer 2, 2.33 kJ/mol
O -2.59 0.64 -0.15
C -2.58 0.81 1.04
O -3.66 1.20 1.74
C -1.40 0.64 1.97
C -0.18 0.25 1.28
C 0.84 -0.06 0.72
C 2.04 -0.46 -0.03
C 1.66 -1.17 -1.30
C 1.53 -0.43 -2.55
O 2.69 -1.24 -2.29
H -4.38 1.29 1.10
H -1.68 -0.10 2.72
H -1.26 1.58 2.50
H 2.65 -1.12 0.59
H 2.64 0.41 -0.27
H 1.09 -2.08 -1.18
H 0.88 -0.80 -3.33
H 1.71 0.64 -2.55

18
O=C(O)CC#CC[C@H]1CO1 conformer 3, 2.37 kJ/mol
O -0.55 2.41 -1.24
C 0.63 2.50 -1.40
O 1.19 3.46 -2.18
C 1.71 1.62 -0.81
C 1.18 0.54 0.00
C 0.75 -0.37 0.67
C 0.16 -1.44 1.46
C -1.33 -1.51 1.24
C -1.90 -2.43 0.26
O -1.95 -2.73 1.66
H 0.47 3.99 -2.52
H 2.37 2.27 -0.22
H 2.31 1.24 -1.63
H 0.60 -2.40 1.19
H 0.36 -1.28 2.52
H -1.89 -0.62 1.49
H -1.23 -3.06 -0.31
H -2.86 -2.20 -0.20

18
O=C(O)CC#CC[C@H]1CO1 conformer 4, 3.05 kJ/mol
O 0.49 -3.06 0.38
C 0.64 -2.66 1.50
O 1.17 -3.42 2.49
C 0.29 -1.29 2.03
C -0.29 -0.41 1.03
C -0.78 0.31 0.20
C -1.33 1.20 -0.82
C -0.33 2.23 -1.26
C 0.52 2.00 -2.43
O -0.61 2.88 -2.49
H 1.37 -4.27 2.10
H 1.20 -0.86 2.46
H -0.39 -1.43 2.87
H -1.64 0.62 -1.69
H -2.22 1.70 -0.44
H 0.04 2.89 -0.48
H 1.48 2.49 -2.50
H 0.41 1.08 -2.98

## O=C(O)CC#CCCCO

1: O1-C2-O3-H11 0°; O1-C2-C4-C5 -150°; C6-C7-C8-C9 58°; C7-C8-C9-O10 -82°; C8-C9-O10-H20 62°, 0.00
2: O1-C2-O3-H11 0°; O1-C2-C4-C5 -1°; C6-C7-C8-C9 -58°; C7-C8-C9-O10 -62°; C8-C9-O10-H20 161°, 0.12
3: O1-C2-O3-H11 1°; O1-C2-C4-C5 4°; C6-C7-C8-C9 -63°; C7-C8-C9-O10 -60°; C8-C9-O10-H20 -70°, 4.29
4: O1-C2-O3-H11 0°; O1-C2-C4-C5 -2°; C6-C7-C8-C9 64°; C7-C8-C9-O10 63°; C8-C9-O10-H20 -173°, 4.38

## O=C(O)CC#CCCF

1: O1-C2-O3-H10 0°; O1-C2-C4-C5 1°; C6-C7-C8-F9 180°, 0.00
2: O1-C2-O3-H10 0°; O1-C2-C4-C5 2°; C6-C7-C8-F9 -180°, 0.81
3: O1-C2-O3-H10 0°; O1-C2-C4-C5 135°; C6-C7-C8-F9 180°, 2.78
4: O1-C2-O3-H10 0°; O1-C2-C4-C5 0°; C6-C7-C8-F9 66°, 3.59
5: O1-C2-O3-H10 0°; O1-C2-C4-C5 -3°; C6-C7-C8-F9 66°, 3.71

16
O=C(O)CC#CCCF conformer 1, 0.00 kJ/mol
O -0.43 -2.48 -0.27
C 0.66 -2.39 -0.73
O 1.35 -3.45 -1.22
C 1.49 -1.14 -0.88
C 0.82 0.05 -0.37
C 0.29 1.05 0.05
C -0.43 2.20 0.59
C -1.78 1.78 1.13
F -2.43 2.90 1.63
H 0.78 -4.22 -1.10
H 2.44 -1.30 -0.37
H 1.73 -1.02 -1.94
H 0.15 2.67 1.39
H -0.57 2.95 -0.19
H -2.40 1.35 0.34
H -1.67 1.06 1.93

16
O=C(O)CC#CCCF conformer 2, 0.81 kJ/mol
O 1.57 -0.38 2.23
C 1.15 -1.47 1.95
O 1.36 -2.56 2.72
C 0.33 -1.85 0.74
C 0.10 -0.74 -0.17
C -0.07 0.17 -0.94
C -0.32 1.30 -1.83
C -1.34 2.24 -1.23
F -1.55 3.30 -2.10
H 1.88 -2.26 3.48
H 0.85 -2.67 0.23
H -0.61 -2.27 1.10
H -0.68 0.95 -2.80
H 0.61 1.85 -2.01
H -2.30 1.74 -1.08
H -0.99 2.65 -0.28

16
O=C(O)CC#CCCF conformer 3, 2.78 kJ/mol
O -1.54 -3.51 0.24
C -1.30 -2.38 0.54
O -2.19 -1.38 0.44
C 0.02 -1.91 1.11
C 0.54 -0.69 0.50
C 0.98 0.31 0.00
C 1.45 1.56 -0.61
C 0.27 2.47 -0.91
F 0.74 3.63 -1.49
H -3.00 -1.77 0.09
H -0.13 -1.75 2.18
H 0.73 -2.73 1.00
H 2.13 2.07 0.06
H 1.98 1.35 -1.53
H -0.42 2.00 -1.62
H -0.27 2.73 -0.00

16
O=C(O)CC#CCCF conformer 4, 3.59 kJ/mol
O 0.09 2.19 1.61
C 0.63 1.33 2.24
O 1.28 1.56 3.40
C 0.72 -0.14 1.88
C 0.04 -0.47 0.63
C -0.52 -0.73 -0.40
C -1.18 -1.00 -1.67
C -0.42 -0.44 -2.85
F 0.78 -1.10 -2.99
H 1.20 2.50 3.57
H 1.77 -0.41 1.84
H 0.29 -0.70 2.71
H -1.31 -2.07 -1.81
H -2.18 -0.55 -1.66
H -0.20 0.62 -2.71
H -0.99 -0.58 -3.77